## Reaction energies, calculated (isolated molecules, 298.15 K, from a machine-learned potential, ±0.03 eV)

| reaction | heat of reaction (eV) | Gibbs energy of reaction (eV) |
| --- | --- | --- |
| OCCC1CCSC1 + ClCl ⇌ OCCC1CSCC1Cl + Cl | -1.336 | -1.299 |
| OCCC1CCSC1 + ClCl ⇌ OCCC1CCSC1Cl + Cl | -1.339 | -1.301 |
| OCCC1CCSC1 + C ⇌ CCC1CCSC1 + CO | 0.244 | 0.159 |
| OCCC1CCSC1 ⇌ O=CCC1CCSC1 + [H][H] | 0.715 | 0.342 |
| OCCC1CCSCC1 + C ⇌ CCC1CCSCC1 + CO | 0.249 | 0.159 |
| OCCC1CCSCC1 + OO ⇌ O=S1CCC(CCO)CC1 + O | -2.258 | -2.211 |
| OCCC1CCSCC1 ⇌ C=CC1CCSCC1 + O | 0.352 | -0.134 |
| OCCC1CCSCC1 + ClCl ⇌ OCC(Cl)C1CCSCC1 + Cl | -1.328 | -1.298 |